A distorted molecule: calculated positions (Å) and forces (kJ/mol/Å, ±0.9); atoms in the order of the SMILES, hydrogens last

## COCC/N=C(/CC(F)(F)F)OC

Energy above the relaxed shape: 51.5 kJ/mol

atom x y z Fx Fy Fz
C1 1.988 -0.551 2.903 165.2 -86.3 149.6
O2 1.004 -0.100 2.090 -194.3 33.8 -59.8
C3 -0.270 -0.698 2.444 114.9 67.9 -173.3
C4 -1.284 -0.237 1.410 24.3 160.4 166.8
N5 -0.983 -0.745 0.124 -76.6 -174.0 125.2
C6 -0.545 0.002 -0.744 110.7 81.9 -327.0
C7 -0.205 -0.616 -2.147 48.4 55.3 169.7
C8 -1.222 -0.329 -3.206 -46.8 48.5 230.5
F9 -2.421 -0.815 -2.838 -14.4 44.3 -15.0
F10 -1.353 0.982 -3.484 -17.1 -29.6 -3.0
F11 -0.861 -0.954 -4.259 44.7 -93.1 -271.4
O12 -0.417 1.345 -0.604 -170.1 -65.3 98.2
C13 0.598 2.000 -1.236 244.2 -69.9 -79.0
H14 2.130 -1.652 2.842 -12.9 38.9 2.2
H15 1.841 -0.294 3.974 -17.8 -12.6 -33.9
H16 2.936 -0.090 2.629 -4.5 4.4 -21.4
H17 -0.537 -0.408 3.435 -31.0 26.2 75.6
H18 -0.138 -1.756 2.374 -4.6 -88.7 13.7
H19 -2.236 -0.588 1.764 -56.4 -32.2 -15.1
H20 -1.314 0.881 1.488 1.5 -77.9 -30.9
H21 -0.189 -1.712 -2.005 12.9 67.3 -12.1
H22 0.768 -0.236 -2.510 -43.9 -38.6 15.5
H23 0.520 2.003 -2.312 -35.2 14.4 -42.1
H24 1.564 1.473 -1.025 -46.0 68.0 6.8
H25 0.627 3.004 -0.881 4.8 56.9 30.4

Bond to hydrogen, length, relaxed length, force on H away from its neighbour:
C1–H14 1.112 1.095 -40.3
C1–H15 1.111 1.095 -33.2
C1–H16 1.089 1.087 3.3
C3–H17 1.067 1.095 85.1
C3–H18 1.068 1.097 86.4
C4–H19 1.075 1.089 55.5
C4–H20 1.121 1.090 -79.9
C7–H21 1.105 1.086 -68.1
C7–H22 1.106 1.087 -57.0
C13–H23 1.079 1.088 44.6
C13–H24 1.120 1.090 -70.4
C13–H25 1.065 1.085 63.9